Relaxed molecules, calculated positions (Å). Atoms in the order of the SMILES, hydrogens last

{"atoms": ["O", "C", "C", "Cl", "C", "C", "C", "C", "C", "F", "F", "F", "C", "C", "H", "H", "H", "H", "H", "H", "H", "H"],
 "positions": [[0.323, -2.914, -3.096], [0.455, -1.787, -2.268], [-0.567, -1.763, -1.141], [-2.21, -1.706, -1.875], [-0.348, -0.605, -0.211], [-0.602, 0.706, -0.615], [-0.328, 1.766, 0.234], [0.207, 1.521, 1.495], [0.444, 2.671, 2.427], [1.337, 2.376, 3.376], [-0.685, 3.037, 3.053], [0.891, 3.752, 1.778], [0.464, 0.222, 1.91], [0.186, -0.837, 1.053], [-0.565, -2.899, -3.465], [1.447, -1.841, -1.819], [0.386, -0.852, -2.833], [-0.529, -2.704, -0.598], [-1.035, 0.893, -1.588], [-0.527, 2.781, -0.079], [0.874, 0.037, 2.891], [0.382, -1.852, 1.374]]}

SMILES: OC[C@H](Cl)c1ccc(C(F)(F)F)cc1

---

{"atoms": ["C", "O", "C", "O", "C", "C", "C", "C", "C", "C", "C", "N", "H", "H", "H", "H", "H", "H", "H", "H", "H", "H", "H", "H", "H", "H", "H"],
 "positions": [[-3.361, 0.761, -1.34], [-1.967, 0.954, -1.085], [-1.441, 0.092, -0.204], [-2.092, -0.751, 0.366], [0.014, 0.382, 0.052], [0.102, 1.34, 1.247], [1.544, 1.762, 1.493], [2.46, 0.574, 1.499], [2.108, -0.614, 1.005], [0.798, -0.9, 0.326], [1.063, -1.681, -0.96], [-0.175, -1.914, -1.697], [-3.641, 1.541, -2.039], [-3.932, 0.847, -0.419], [-3.527, -0.221, -1.773], [0.421, 0.881, -0.831], [-0.286, 0.825, 2.129], [-0.527, 2.213, 1.07], [1.864, 2.472, 0.725], [1.619, 2.289, 2.445], [3.444, 0.698, 1.934], [2.81, -1.439, 1.061], [0.184, -1.529, 0.982], [1.726, -1.09, -1.596], [1.601, -2.601, -0.699], [0.012, -2.428, -2.547], [-0.818, -2.465, -1.143]]}

SMILES: COC(=O)[C@H]1CCC=C[C@@H]1CN